Geometry of COC(=O)c1cccc(/C=C/CC#N)c1, C12H11NO2, computed (gas phase, Å, at the energy minimum)

Rotational constants (GHz): 1.486, 0.245, 0.211

26
COC(=O)c1cccc(/C=C/CC#N)c1
C 0.207 -0.043 0.137
H 0.758 0.703 0.692
C -2.065 4.314 -1.788
C -0.153 -2.388 -0.330
C -0.775 0.314 -0.789
C -1.122 -2.043 -1.261
H -1.605 4.645 0.213
H -1.829 1.856 -1.891
C -0.739 2.774 -0.368
C -1.428 -0.706 -1.488
N -2.797 4.386 -2.680
H -2.185 -0.443 -2.215
C 2.780 -3.330 2.482
H -0.073 2.664 0.478
C 1.572 -1.678 1.368
H 0.094 -3.422 -0.145
H 2.535 -2.913 3.455
O 2.191 -0.839 1.976
O 1.767 -2.995 1.528
H 2.794 -4.413 2.520
H -0.254 4.794 -0.887
C 0.513 -1.379 0.367
C -1.138 4.194 -0.665
H -1.641 -2.814 -1.812
C -1.149 1.708 -1.059
H 3.743 -2.944 2.161